**Reaction enthalpies from bond strengths (calculated, gas phase, 298.15 K, bond dissociation enthalpies in kJ/mol, ±2 kJ/mol)**

Cc1cccc2ccc(C#N)cc12 + Cl (hydrogen chloride) -> N#Cc1ccc2cccc(CCl)c2c1 + [H][H] (hydrogen)
Broken: C-H in Cc1cccc2ccc(C#N)cc12 372.1, Cl-H in Cl (hydrogen chloride) 431.1
Formed: C-Cl in N#Cc1ccc2cccc(CCl)c2c1 293.0, H-H in [H][H] (hydrogen) 435.4
ΔH = 803.2 - 728.4 = 74.8 kJ/mol